A distorted molecule, calculated positions (Å), relaxed positions (Å), forces (kcal/mol/Å, ±0.2) and work on the way back, half of force times distance (kcal/mol). Atoms in the order of the SMILES, hydrogens last

## C=CCCC(=N)c1ccc(C)cc1

28
positions, relaxed positions, forces, work
C 0.076 2.726 -1.521 0.042 2.762 -1.506 -78.8 95.2 62.3 3.5
C -1.169 2.740 -0.965 -1.154 2.753 -0.920 31.3 6.2 4.7 0.4
C -2.027 1.532 -0.803 -2.041 1.550 -0.837 -59.2 47.0 -43.1 1.6
C -2.335 1.216 0.615 -2.318 1.144 0.617 -0.2 -59.1 -8.9 2.1
C -1.051 0.846 1.280 -1.051 0.868 1.379 12.9 93.1 142.9 8.1
N -0.801 1.596 2.454 -0.791 1.578 2.410 -29.2 -54.1 -102.8 2.6
C -0.160 -0.195 0.846 -0.146 -0.193 0.859 56.7 -26.0 -19.6 0.2
C 1.326 -0.085 0.817 1.235 -0.001 0.863 -136.9 156.9 66.6 14.4
C 2.153 -0.962 0.418 2.091 -0.989 0.396 61.5 -142.0 -64.1 0.7
C 1.631 -2.245 -0.116 1.595 -2.201 -0.086 -61.7 86.3 59.3 3.9
C 2.513 -3.269 -0.595 2.520 -3.256 -0.620 1.8 -10.7 -23.5 0.2
C 0.200 -2.366 -0.015 0.214 -2.391 -0.089 88.5 -81.0 -51.1 3.5
C -0.651 -1.408 0.407 -0.648 -1.398 0.363 -22.9 28.1 4.1 0.0
H 0.395 1.891 -1.939 0.440 1.873 -1.977 42.6 -79.1 -44.4 2.5
H 0.620 3.668 -1.464 0.651 3.654 -1.528 6.0 -12.5 -8.1 0.4
H -1.510 3.642 -0.429 -1.519 3.655 -0.440 3.4 -9.3 -10.4 0.0
H -3.039 1.699 -1.335 -2.998 1.760 -1.322 31.4 -0.8 14.8 0.7
H -1.622 0.706 -1.299 -1.579 0.721 -1.377 20.2 -29.8 -15.9 0.8
H -2.996 0.313 0.573 -2.959 0.258 0.625 8.5 11.9 6.0 0.0
H -2.897 1.978 1.098 -2.845 1.938 1.144 1.7 15.0 15.7 0.1
H 0.070 1.284 2.856 0.090 1.279 2.828 12.6 -7.4 2.4 0.1
H 1.658 0.940 1.151 1.639 0.942 1.211 -1.9 -28.1 -6.9 -0.2
H 3.216 -0.769 0.461 3.160 -0.815 0.398 1.5 -3.1 -3.7 0.1
H 2.645 -3.154 -1.660 2.660 -3.137 -1.695 6.6 -0.9 -10.3 0.2
H 2.136 -4.253 -0.434 2.119 -4.253 -0.448 -5.8 -17.5 5.0 0.0
H 3.442 -3.142 -0.114 3.500 -3.195 -0.149 29.5 -4.3 8.8 0.8
H -0.087 -3.363 -0.449 -0.193 -3.327 -0.448 -12.2 26.1 16.4 1.1
H -1.707 -1.589 0.338 -1.714 -1.573 0.347 -7.7 -0.3 3.8 0.0

Sum of the work: 48.1 kcal/mol. Energy above the relaxed shape: 48.5 kcal/mol